Computed proton affinities (isolated molecules, 298.15 K, machine-learned potential, ±0.02 eV):

**CC(=O)OC[SiH2]C(C)=O**

{"ion_formed": "CC(=O)OC[SiH2]C(C)=[OH+]", "atom": "O", "proton_affinity_ev": 9.155}
{"ion_formed": "CC(=O)[SiH2]COC(C)=[OH+]", "atom": "O", "proton_affinity_ev": 9.118}

**CC(=O)NCC=Cc1cccc(F)c1**

{"ion_formed": "CC(=[OH+])NCC=Cc1cccc(F)c1", "atom": "O", "proton_affinity_ev": 9.331}

**COC(C)(C#N)OC**

{"ion_formed": "COC(C)(C#[NH+])OC", "atom": "N", "proton_affinity_ev": 8.217}
{"ion_formed": "COC(C)(C#N)[OH+]C", "atom": "O", "proton_affinity_ev": 8.047}

**NCCC(F)C1CCC1**

{"ion_formed": "[NH3+]CCC(F)C1CCC1", "atom": "N", "proton_affinity_ev": 9.769}

**COC(=O)C(=N)CS(C)=O**

{"ion_formed": "COC(=O)C(=[NH2+])CS(C)=O", "atom": "N", "proton_affinity_ev": 9.545}
{"ion_formed": "COC(=O)C(=N)CS(C)=[OH+]", "atom": "O", "proton_affinity_ev": 9.450}

**O=CCC=NCC(F)(F)F**

{"ion_formed": "O=CCC=[NH+]CC(F)(F)F", "atom": "N", "proton_affinity_ev": 9.330}